## Reaction enthalpies from bond strengths (calculated, isolated molecules, 298.15 K, bond dissociation enthalpies in kcal/mol, ±0.6 kcal/mol)

CC(C)c1cc(C(F)(F)F)on1 + methane, C -> ethane, CC + CCc1cc(C(F)(F)F)on1: ΔH 4.3 kcal/mol
  broken: C-C in CC(C)c1cc(C(F)(F)F)on1 79.6, C-H in methane, C 104.7
  formed: C-C in ethane, CC 90.0, C-H in CCc1cc(C(F)(F)F)on1 90.0